## Bond dissociation enthalpies (calculated, gas phase, 298.15 K, some bonds left out, ±2 kJ/mol)

### NNc1coc(Br)n1

bond	radicals formed	bond dissociation enthalpy (kJ/mol)
C-N	[NH]N + Brc1n[c]co1	381
C-Br	NNc1co[c]n1 + [Br]	352
N-H	[NH]Nc1coc(Br)n1 + [H]	339
N-H	N[N]c1coc(Br)n1 + [H]	324
N-N	[NH2] + [NH]c1coc(Br)n1	215

### OC1(F)CCC1

bond	radicals formed	bond dissociation enthalpy (kJ/mol)
C-F	O[C]1CCC1 + [F]	504
C-O	[OH] + F[C]1CCC1	441
C-H	OC1(F)[CH]CC1 + [H]	426
O-H	[O]C1(F)CCC1 + [H]	426
C-H	OC1(F)C[CH]C1 + [H]	423

### CC(=O)c1ccc2ccc([N+](=O)[O-])cc2n1

bond	radicals formed	bond dissociation enthalpy (kJ/mol)
C-H	CC(=O)c1ccc2ccc([N+](=O)[O-])[c]c2n1 + [H]	493
C-H	CC(=O)c1ccc2c[c]c([N+](=O)[O-])cc2n1 + [H]	485
C-H	CC(=O)c1[c]cc2ccc([N+](=O)[O-])cc2n1 + [H]	483
C-H	CC(=O)c1ccc2[c]cc([N+](=O)[O-])cc2n1 + [H]	476
C-H	CC(=O)c1c[c]c2ccc([N+](=O)[O-])cc2n1 + [H]	472
C-H	[CH2]C(=O)c1ccc2ccc([N+](=O)[O-])cc2n1 + [H]	400
C-C	C[C]=O + O=[N+]([O-])c1ccc2cc[c]nc2c1	390
C-C	[CH3] + O=[C]c1ccc2ccc([N+](=O)[O-])cc2n1	374
C-N	CC(=O)c1ccc2cc[c]cc2n1 + O=[N+][O-]	303

### CC(C)c1nc(Cl)c[nH]1

bond	radicals formed	bond dissociation enthalpy (kJ/mol)
C-H	CC(C)c1nc(Cl)[c][nH]1 + [H]	510
C-C	C[CH]C + Clc1c[nH][c]n1	455
C-H	[CH2]C(C)c1nc(Cl)c[nH]1 + [H]	430
C-Cl	CC(C)c1n[c]c[nH]1 + [Cl]	419
N-H	CC(C)C1=NC(Cl)=C[N]1 + [H]	378
C-H	C[C](C)c1nc(Cl)c[nH]1 + [H]	355
C-C	[CH3] + C[CH]c1nc(Cl)c[nH]1	318

### C=Cc1cc(NC(C)=O)nc(C)n1

bond	radicals formed	bond dissociation enthalpy (kJ/mol)
C-H	C=Cc1[c]c(NC(C)=O)nc(C)n1 + [H]	481
C-C	[CH]=C + CC(=O)Nc1c[c]nc(C)n1	473
C-H	[CH]=Cc1cc(NC(C)=O)nc(C)n1 + [H]	469
C-N	C=Cc1c[c]nc(C)n1 + CC([NH])=O	467
N-H	C=Cc1cc([N]C(C)=O)nc(C)n1 + [H]	455
C-H	C=[C]c1cc(NC(C)=O)nc(C)n1 + [H]	449
C-C	C=Cc1cc(NC(C)=O)n[c]n1 + [CH3]	428
C-H	[CH2]C(=O)Nc1cc(C=C)nc(C)n1 + [H]	410
C-H	[CH2]c1nc(C=C)cc(NC(C)=O)n1 + [H]	389
C-N	C=Cc1cc([NH])nc(C)n1 + C[C]=O	381
C-C	C=Cc1cc(N[C]=O)nc(C)n1 + [CH3]	372

### CC(=O)OCNCCN

bond	radicals formed	bond dissociation enthalpy (kJ/mol)
N-H	CC(=O)OCNCC[NH] + [H]	419
C-O	C[C]=O + NCCNC[O]	418
C-H	[CH2]C(=O)OCNCCN + [H]	413
C-H	CC(=O)O[CH]NCCN + [H]	410
N-H	CC(=O)OC[N]CCN + [H]	406
C-H	CC(=O)OCN[CH]CN + [H]	394
C-C	[CH3] + NCCNCO[C]=O	389
C-H	CC(=O)OCNC[CH]N + [H]	386
C-N	CC(=O)OC[NH] + [CH2]CN	369
C-N	[CH2]OC(C)=O + [NH]CCN	367
C-N	[CH2]CNCOC(C)=O + [NH2]	361
C-O	CC([O])=O + [CH2]NCCN	361
C-C	[CH2]NCOC(C)=O + [CH2]N	320

### CC(=O)CC(C)(C)C(C)C

bond	radicals formed	bond dissociation enthalpy (kJ/mol)
C-H	[CH2]C(C)(CC(C)=O)C(C)C + [H]	425
C-H	[CH2]C(C)C(C)(C)CC(C)=O + [H]	423
C-H	[CH2]C(=O)CC(C)(C)C(C)C + [H]	404
C-H	C[C](C)C(C)(C)CC(C)=O + [H]	402
C-H	CC(=O)[CH]C(C)(C)C(C)C + [H]	384
C-C	C[CH]C(C)(C)CC(C)=O + [CH3]	361
C-C	C[C](CC(C)=O)C(C)C + [CH3]	355
C-C	[CH3] + CC(C)C(C)(C)C[C]=O	348
C-C	C[C]=O + [CH2]C(C)(C)C(C)C	345
C-C	C[C](C)CC(C)=O + C[CH]C	339
C-C	[CH2]C(C)=O + C[C](C)C(C)C	330